Computed geometry and vibrations of C[C@H](c1c[nH]c2c3c(ccc12)CCC3)[C@@H]1CCC[C@H](S(N)(=O)=O)S1, C18H24N2O2S2 (isolated molecules, Å, at the energy minimum)

Vibrational wavenumbers, cm⁻¹: 19, 24, 36, 50, 68, 89, 112, 132, 138, 148, 170, 191, 211, 230, 236, 247, 252, 271, 285, 290, 296, 314, 337, 354, 373, 405, 425, 438, 474, 476, 504, 504, 516, 541, 570, 598, 614, 620, 621, 650, 669, 704, 715, 753, 770, 786, 806, 815, 822, 850, 865, 896, 898, 906, 919, 926, 949, 959, 973, 976, 1008, 1024, 1040, 1054, 1059, 1063, 1087, 1090, 1102, 1123, 1137, 1146, 1153, 1164, 1170, 1181, 1200, 1218, 1240, 1243, 1252, 1260, 1266, 1282, 1307, 1315, 1319, 1322, 1329, 1337, 1350, 1358, 1380, 1384, 1389, 1390, 1403, 1409, 1416, 1440, 1470, 1482, 1488, 1490, 1492, 1498, 1503, 1510, 1516, 1533, 1590, 1603, 1626, 1677, 3008, 3018, 3024, 3025, 3026, 3033, 3040, 3042, 3048, 3053, 3071, 3077, 3084, 3090, 3103, 3114, 3115, 3124, 3169, 3188, 3256, 3545, 3661, 3694
Zero-point energy: 252.0 kcal/mol
Entropy at 298.15 K (vibrations below 60 cm^-1 counted as 60): 653.0 J/(mol K)
Rotational constants (GHz): 0.469, 0.089, 0.083

48
C18H24N2O2S2
H -4.934 2.488 -0.732
C 1.004 -1.195 0.206
S 5.236 -1.944 -0.627
C -1.267 0.968 0.915
C -2.611 1.257 0.597
H 0.704 1.809 1.232
H -0.778 -3.193 1.275
H -3.890 4.418 -1.643
H 1.050 -0.167 -0.163
C -0.743 3.309 0.724
C 0.540 -2.094 -0.928
H -0.747 -2.544 2.914
C 3.516 -1.510 -0.838
C -4.390 3.101 -0.012
H -4.854 5.220 -0.406
C -2.734 4.899 0.111
H -2.922 5.433 1.047
C 2.860 -2.357 -1.919
H 3.443 -2.253 -2.835
C -0.191 -2.604 1.980
H -2.796 -1.964 1.012
H -0.494 -1.832 -1.169
C -4.055 4.499 -0.568
O 5.741 -1.199 0.480
H 0.552 -3.136 -0.599
C 0.082 -1.203 1.445
O 5.845 -1.868 -1.919
H 0.610 -0.641 2.223
H -4.286 -0.031 0.453
H 1.382 -0.903 -2.507
H 2.897 -3.402 -1.608
C -3.029 2.558 0.326
H 0.740 -3.139 2.165
H 5.376 -3.687 0.754
H -5.007 3.172 0.889
C -0.330 2.012 0.981
N 5.185 -3.533 -0.225
H 3.573 -0.462 -1.146
H -2.122 5.548 -0.514
H 5.767 -4.081 -0.840
H 1.010 -2.550 -2.978
S 2.687 -1.613 0.770
C 1.413 -1.942 -2.167
C -2.436 -0.952 0.938
C -1.176 -0.453 1.126
C -2.083 3.568 0.395
N -3.304 0.072 0.616
H -0.031 4.122 0.773